# Calculated proton affinities (gas phase, 298.15 K, machine-learned potential, ±2 kJ/mol)

## CC(C)COCO

| ion formed | atom | proton affinity (kJ/mol) |
| --- | --- | --- |
| CC(C)C[OH+]CO | O | 816 |

## COS(=O)(=O)OCc1ccc(C(F)(F)F)cc1

| ion formed | atom | proton affinity (kJ/mol) |
| --- | --- | --- |
| COS(=O)(=[OH+])OCc1ccc(C(F)(F)F)cc1 | O | 783 |
| C[OH+]S(=O)(=O)OCc1ccc(C(F)(F)F)cc1 | O | 736 |
| COS(=O)(=O)[OH+]Cc1ccc(C(F)(F)F)cc1 | O | 723 |

## CC(=O)c1ccc(OS(C)(=O)=O)cc1

| ion formed | atom | proton affinity (kJ/mol) |
| --- | --- | --- |
| CC(=[OH+])c1ccc(OS(C)(=O)=O)cc1 | O | 865 |
| CC(=O)c1ccc(OS(C)(=O)=[OH+])cc1 | O | 786 |
| CC(=O)c1ccc([OH+]S(C)(=O)=O)cc1 | O | 727 |

## COCc1cc(CF)on1

| ion formed | atom | proton affinity (kJ/mol) |
| --- | --- | --- |
| COCc1cc(CF)o[nH+]1 | N | 885 |
| C[OH+]Cc1cc(CF)on1 | O | 818 |

## CC(=O)NCC(=O)N(C)CCN

| ion formed | atom | proton affinity (kJ/mol) |
| --- | --- | --- |
| CC(=O)NCC(=O)N(C)CC[NH3+] | N | 1005 |
| CC(=O)NCC(=[OH+])N(C)CCN | O | 965 |

## COC(=O)c1cc(Cl)no1

| ion formed | atom | proton affinity (kJ/mol) |
| --- | --- | --- |
| COC(=O)c1cc(Cl)[nH+]o1 | N | 825 |
| COC(=[OH+])c1cc(Cl)no1 | O | 798 |
| C[OH+]C(=O)c1cc(Cl)no1 | O | 715 |

## CC(C)c1csc(C(C)(C)C)n1

| ion formed | atom | proton affinity (kJ/mol) |
| --- | --- | --- |
| CC(C)c1csc(C(C)(C)C)[nH+]1 | N | 956 |

## C=CC(N)C(=O)NCNC(C)=O

| ion formed | atom | proton affinity (kJ/mol) |
| --- | --- | --- |
| C=CC([NH3+])C(=O)NCNC(C)=O | N | 956 |
| C=CC(N)C(=[OH+])NCNC(C)=O | O | 955 |

## CC(=N)OCCC(=O)O

| ion formed | atom | proton affinity (kJ/mol) |
| --- | --- | --- |
| CC(=[NH2+])OCCC(=O)O | N | 965 |

## COC(N)C(=O)OCSC

| ion formed | atom | proton affinity (kJ/mol) |
| --- | --- | --- |
| COC([NH3+])C(=O)OCSC | N | 907 |
| COC(N)C(=[OH+])OCSC | O | 869 |
| C[OH+]C(N)C(=O)OCSC | O | 857 |
| COC(N)C(=O)OC[SH+]C | S | 844 |

## O=[N+]([O-])C=NCCc1ccccc1

| ion formed | atom | proton affinity (kJ/mol) |
| --- | --- | --- |
| O=[N+]([O-])C=[NH+]CCc1ccccc1 | N | 864 |